Conformers of CC(=O)[C@@H](O)[C@H](O)Cc1ccco1, computed (gas phase, atoms numbered as in the SMILES, hydrogens last, from a machine-learned potential, ±0.004 eV):

conformer: shape | energy above the lowest (eV)
- 1: C1-C2-C4-O5 -173°; C2-C4-O5-H18 -8°; C2-C4-C6-O7 -56°; C4-C6-O7-H20 -56°; C4-C6-C8-C9 -178°; hydrogen bond O5-H···O3 1.96 Å | 0.000
- 2: C1-C2-C4-O5 175°; C2-C4-O5-H18 1°; C2-C4-C6-O7 71°; C4-C6-O7-H20 -173°; C4-C6-C8-C9 -170°; hydrogen bond O5-H···O3 1.95 Å | 0.021
- 3: C1-C2-C4-O5 178°; C2-C4-O5-H18 -4°; C2-C4-C6-O7 69°; C4-C6-O7-H20 -102°; C4-C6-C8-C9 71°; hydrogen bond O5-H···O3 1.95 Å | 0.035
- 4: C1-C2-C4-O5 66°; C2-C4-O5-H18 83°; C2-C4-C6-O7 -67°; C4-C6-O7-H20 70°; C4-C6-C8-C9 -62°; hydrogen bond O5-H···O7 2.22 Å; hydrogen bond O7-H···O3 2.12 Å | 0.055
- 5: C1-C2-C4-O5 -13°; C2-C4-O5-H18 82°; C2-C4-C6-O7 -70°; C4-C6-O7-H20 -165°; C4-C6-C8-C9 -178°; hydrogen bond O5-H···O7 2.16 Å | 0.072